# Calculated bond dissociation enthalpy by substituent (isolated molecules, 298.15 K, machine-learned potential, ±0.5 kcal/mol)

| substituent | molecule | product | bond dissociation enthalpy (kcal/mol) |
| --- | --- | --- | --- |
| H | CC(O)CC(=O)OO | CC(O)[CH]C(=O)OO + [H] | 96.7 |
| cyclopropyl | O=C(CC(O)CC1CC1)OO | O=C([CH]C(O)CC1CC1)OO + [H] | 96.5 |
| ethynyl | C#CCC(O)CC(=O)OO | C#CCC(O)[CH]C(=O)OO + [H] | 96.2 |
| chloro | O=C(CC(O)CCl)OO | O=C([CH]C(O)CCl)OO + [H] | 96.4 |
| carbamoyl | NC(=O)CC(O)CC(=O)OO | NC(=O)CC(O)[CH]C(=O)OO + [H] | 97.3 |
| fluoro | O=C(CC(O)CF)OO | O=C([CH]C(O)CF)OO + [H] | 97.0 |
| methylthio | CSCC(O)CC(=O)OO | CSCC(O)[CH]C(=O)OO + [H] | 95.0 |
| cyano | N#CCC(O)CC(=O)OO | N#CCC(O)[CH]C(=O)OO + [H] | 97.2 |

| substituent | molecule | product | bond dissociation enthalpy (kcal/mol) |
| --- | --- | --- | --- |
| isopropyl | CCOC(=O)NCC(C)C | [CH2]C + CC(C)CNC([O])=O | 89.1 |
| H | CCOC(=O)NC | [CH2]C + CNC([O])=O | 89.3 |
| hydroxymethyl | CCOC(=O)NCCO | [CH2]C + [O]C(=O)NCCO | 89.9 |
| benzyl | CCOC(=O)NCCc1ccccc1 | [CH2]C + [O]C(=O)NCCc1ccccc1 | 89.4 |
| tert-butyl | CCOC(=O)NCC(C)(C)C | [CH2]C + CC(C)(C)CNC([O])=O | 89.1 |
| hydroxy | CCOC(=O)NCO | [CH2]C + [O]C(=O)NCO | 91.0 |
| formyl | CCOC(=O)NCC=O | [CH2]C + [O]C(=O)NCC=O | 90.1 |
| ethyl | CCCNC(=O)OCC | CCCNC([O])=O + [CH2]C | 89.1 |
| methoxy | CCOC(=O)NCOC | [CH2]C + COCNC([O])=O | 89.9 |
| mercapto | CCOC(=O)NCS | [CH2]C + [O]C(=O)NCS | 90.9 |
| aminomethyl | CCOC(=O)NCCN | [CH2]C + NCCNC([O])=O | 88.6 |
| nitro | CCOC(=O)NC[N+](=O)[O-] | [CH2]C + [O]C(=O)NC[N+](=O)[O-] | 92.8 |
| cyclopropyl | CCOC(=O)NCC1CC1 | [CH2]C + [O]C(=O)NCC1CC1 | 89.1 |
| bromo | CCOC(=O)NCBr | [CH2]C + [O]C(=O)NCBr | 91.6 |
| ethynyl | C#CCNC(=O)OCC | C#CCNC([O])=O + [CH2]C | 90.1 |
| acetoxy | CCOC(=O)NCOC(C)=O | [CH2]C + CC(=O)OCNC([O])=O | 90.3 |
| cyano | CCOC(=O)NCC#N | [CH2]C + N#CCNC([O])=O | 91.8 |
| vinyl | C=CCNC(=O)OCC | C=CCNC([O])=O + [CH2]C | 89.4 |
| methylthio | CCOC(=O)NCSC | [CH2]C + CSCNC([O])=O | 90.1 |
| phenyl | CCOC(=O)NCc1ccccc1 | [CH2]C + [O]C(=O)NCc1ccccc1 | 89.6 |

| substituent | molecule | product | bond dissociation enthalpy (kcal/mol) |
| --- | --- | --- | --- |
| bromo | CC(C)(C)CC(Br)C=O | CC(C)(C)[CH]C(Br)C=O + [H] | 95.4 |
| chloro | CC(C)(C)CC(Cl)C=O | CC(C)(C)[CH]C(Cl)C=O + [H] | 97.2 |
| ethynyl | C#CC(C=O)CC(C)(C)C | C#CC([CH]C(C)(C)C)C=O + [H] | 98.8 |
| H | CC(C)(C)CCC=O | CC(C)(C)[CH]CC=O + [H] | 99.6 |
| 2-hydroxyethyl | CC(C)(C)CC(C=O)CCO | CC(C)(C)[CH]C(C=O)CCO + [H] | 97.6 |
| aminomethyl | CC(C)(C)CC(C=O)CN | CC(C)(C)[CH]C(C=O)CN + [H] | 97.5 |
| phenoxy | CC(C)(C)CC(C=O)Oc1ccccc1 | CC(C)(C)[CH]C(C=O)Oc1ccccc1 + [H] | 99.7 |